**Calculated conformers (gas phase, atoms numbered as in the SMILES, hydrogens last, from a machine-learned potential, ±0.1 kcal/mol)**

**C1CCN[C@]23NCCCO[C@H]2C[C@H]3CC1**

conformer	shape	energy above the lowest (kcal/mol)
1	differs in other angles	0.00
2	differs in other angles	1.96
3	differs in other angles	3.51
4	differs in other angles	4.34
5	differs in other angles	5.47

**C1CCN[C@]23NCCCO[C@@H]2C[C@H]3CC1**

conformer	shape	energy above the lowest (kcal/mol)
1	differs in other angles	0.00
2	differs in other angles	0.96
3	differs in other angles	4.19
4	differs in other angles	7.61